Calculated heats of reaction (isolated molecules, 298.15 K, from a machine-learned potential, ±0.7 kcal/mol):

| reaction | heat of reaction (kcal/mol) | Gibbs energy of reaction (kcal/mol) | log10 K |
| --- | --- | --- | --- |
| N#CN1CCN(C(N)=O)CC1 = N#CN1CCN(C#N)CC1 + O | 30.6 | 19.2 | -14.1 |
| N#CN1CCN(C(=O)O)C(Cl)C1 + Cl = N#CN1CCN(C(=O)O)CC1 + ClCl | 30.1 | 29.4 | -21.5 |